Calculated bonds broken and formed (isolated molecules, 298.15 K, bond dissociation enthalpies in kcal/mol, ±0.6 kcal/mol)

NC(=O)CC(=O)C(=O)O + methane (C) -> CCC(=O)C(=O)O + formamide (NC=O): ΔH 5.9 kcal/mol
  broken: C-C in NC(=O)CC(=O)C(=O)O 78.3, C-H in methane (C) 104.7
  formed: C-C in CCC(=O)C(=O)O 83.3, C-H in formamide (NC=O) 93.8

CC(=O)Nc1ncc(C2CC2)cn1 + chloromethane (CCl) -> methane (C) + CC(=O)Nc1ncc(C2CC2)c(Cl)n1: ΔH -7.1 kcal/mol
  broken: H-C in CC(=O)Nc1ncc(C2CC2)cn1 105.6, C-Cl in chloromethane (CCl) 83.6
  formed: H-C in methane (C) 104.7, C-Cl in CC(=O)Nc1ncc(C2CC2)c(Cl)n1 91.6

[N-]=[N+]=NC(=O)Cc1ccccc1 + chloromethane (CCl) -> CC(=O)N=[N+]=[N-] + chloromethylbenzene (ClCc1ccccc1): ΔH -1.6 kcal/mol
  broken: C-C in [N-]=[N+]=NC(=O)Cc1ccccc1 77.2, C-Cl in chloromethane (CCl) 83.6
  formed: C-C in CC(=O)N=[N+]=[N-] 90.8, C-Cl in chloromethylbenzene (ClCc1ccccc1) 71.6